Heats of reaction, computed (gas phase, 298.15 K, ±0.6 kcal/mol)

reaction                                                                              heat of reaction (kcal/mol)
ON=Cc1cocn1 + C (methane) ⇌ C=NO + Cc1cocn1                                           7.8
ON=Cc1cocn1 + ClCl (chlorine) ⇌ ON=Cc1ncoc1Cl + Cl (hydrogen chloride)                -21.2
ON=Cc1cocn1 + ClCl (chlorine) ⇌ ON=Cc1coc(Cl)n1 + Cl (hydrogen chloride)              -25.5
ON=Cc1cocn1 + O[N+](=O)[O-] (nitric acid) ⇌ O=[N+]([O-])c1nc(C=NO)co1 + O (water)     -18.4
C#CC1CCC(SC)C1 + OO (hydrogen peroxide) ⇌ C#CC1CCC(S(C)=O)C1 + O (water)              -54.5
C#CC1CCC(SC)C1 + [H][H] (hydrogen) ⇌ C=CC1CCC(SC)C1                                   -40.5
C#CC1CCC(SC)C1 + ClCl (chlorine) ⇌ C#CC1(Cl)CCC(SC)C1 + Cl (hydrogen chloride)        -29.9
C#CC1CCC(SC)C1 + C (methane) ⇌ C#C (acetylene) + CSC1CCC(C)C1                         6.7
O=C(O)CC(=O)OCF + CN (methylamine) ⇌ CNC(=O)CC(=O)OCF + O (water)                     -9.4
O=C(O)CC(=O)OCF + CO (methanol) ⇌ COC(=O)CC(=O)OCF + O (water)                        -5.3
O=C(O)CC(=O)OCF + ClCl (chlorine) ⇌ O=C(O)C(Cl)C(=O)OCF + Cl (hydrogen chloride)      -20.6
O=C(O)CC(=O)OCF ⇌ CC(=O)OCF + O=C=O (carbon dioxide)                                  -10.9
NC(=O)CS(N)(=O)=O + C (methane) ⇌ CC(N)=O (acetamide) + CS(N)(=O)=O                   1.6
NC(=O)CS(N)(=O)=O + O (water) ⇌ N (ammonia) + NS(=O)(=O)CC(=O)O                       3.4
NC(=O)CS(N)(=O)=O + C (methane) ⇌ CCS(N)(=O)=O + NC=O (formamide)                     6.4
NC(=O)CS(N)(=O)=O + ClCl (chlorine) ⇌ NC(=O)C(Cl)S(N)(=O)=O + Cl (hydrogen chloride)  -23.0
C=CCN=CCF + BrBr (bromine) ⇌ FCC=NCC(Br)CBr                                           -30.6
C=CCN=CCF + Br (hydrogen bromide) ⇌ CC(Br)CN=CCF                                      -20.7
C=CCN=CCF + ClCl (chlorine) ⇌ C=CCN=CC(F)Cl + Cl (hydrogen chloride)                  -30.2
C=CCN=CCF + [H][H] (hydrogen) ⇌ CCCN=CCF                                              -31.4
OC=CCBr + O (water) ⇌ OC(O)CCBr                                                       -15.2
OC=CCBr + Cl (hydrogen chloride) ⇌ OC(Cl)CCBr                                         -15.3
OC=CCBr + C (methane) ⇌ C=CO (vinyl alcohol) + CCBr (bromoethane)                     4.0
OC=CCBr + Cl (hydrogen chloride) ⇌ OCC(Cl)CBr                                         -12.0
CCc1scnc1O + C (methane) ⇌ CC (ethane) + Cc1scnc1O                                    2.6
CCc1scnc1O + O[N+](=O)[O-] (nitric acid) ⇌ CCc1sc([N+](=O)[O-])nc1O + O (water)       -24.5
CCc1scnc1O + ClCl (chlorine) ⇌ CC(Cl)c1scnc1O + Cl (hydrogen chloride)                -29.8
CCc1scnc1O + ClCl (chlorine) ⇌ Oc1ncsc1CCCl + Cl (hydrogen chloride)                  -28.6
CN(CCl)C(=O)CS + C (methane) ⇌ CC(=O)N(C)CCl + CS (methanethiol)                      1.8
CN(CCl)C(=O)CS + O (water) ⇌ CN(CO)C(=O)CS + Cl (hydrogen chloride)                   2.0
CN(CCl)C(=O)CS + ClCl (chlorine) ⇌ CN(C(=O)CS)C(Cl)Cl + Cl (hydrogen chloride)        -25.5
CN(CCl)C(=O)CS + C (methane) ⇌ CCS + CN(C=O)CCl                                       5.9